Calculated isomers (gas phase, 298.15 K)

C11H15N9O4 (±1.4 kJ/mol)

isomer: relative enthalpy (kJ/mol)
- O=C(Nc1cnn(C(=O)[C@@H](NO)c2cnoc2)n1)N[C@H]1CNCN1: 0
- O=C(Nc1cnn(C(=O)[C@@H](NO)c2cnoc2)n1)N[C@@H]1CNCN1: 2

C4H7FOS (±0.7 kJ/mol)

- CS[C@@H]1O[C@H]1CF: 0
- CS[C@@H]1O[C@@H]1CF: 2

C18H20BNO3 (±1.4 kJ/mol)

- O/N=C/[C@@H]1Cc2ccc(Cc3ccccc3)cc2[C@@H](B(O)O)C1: 0
- O/N=C\[C@@H]1Cc2ccc(Cc3ccccc3)cc2[C@@H](B(O)O)C1: 0
- O/N=C/[C@@H]1Cc2ccc(Cc3ccccc3)cc2[C@H](B(O)O)C1: 1
- O/N=C\[C@@H]1Cc2ccc(Cc3ccccc3)cc2[C@H](B(O)O)C1: 9

C14H23N7O3 (±4 kJ/mol)

- CC(=O)NCN[C@@H]1CCO[C@@H]2C[C@@H](NC(=O)c3nn[nH]n3)CC[C@H]12: 0
- COCCOc1ncnnc1NC(=O)N[C@@H]1CN[C@@]2(N)CCC[C@@H]12: 30
- COCN(CCCCCCc1cnon1)c1nc(C(N)=O)[nH]c1N: 155
- O=C(N[C@@H]1CC[C@@]23NCNC[C@@H]2C[C@H](NO)C[C@@H]3N1)c1ncno1: 189
- C=Cn1nnnc1C(C)(C)COC(C)(C)[C@@H](CO)Oc1nnc[nH]1: 217

C16H21N3O2SSi (±4 kJ/mol)

- C[Si](C)(C)OC(=O)c1cccc(CSc2ccc(NN)cc2)n1: 0
- C[Si](C)(C)c1ncsc1COc1ccc2[nH]cnc2c1CCO: 101

C10H10N4O3S (±1.2 kJ/mol)

- CC(=O)[C@@](O)(c1csc(/C=N\O)c1)c1nnc[nH]1: 0
- CC(=O)[C@@](O)(c1csc(/C=N/O)c1)c1nnc[nH]1: 1

C10H8N8O5 (±1.4 kJ/mol)

- O=C(Nc1ncnnc1C(=O)O)Nc1c(/C=N/O)cnnc1O: 0
- O=C(Nc1ncnnc1C(=O)O)Nc1c(/C=N\O)cnnc1O: 10

C12H17N3O2S (±1.2 kJ/mol)

- C[C@@H](S)[C@@H]1c2ncncc2C[C@H](/C=N\O)[C@H]1CO: 0
- C[C@@H](S)[C@@H]1c2ncncc2C[C@H](/C=N/O)[C@H]1CO: 9
- C[C@@H](S)[C@@H]1c2ncncc2C[C@H](/C=N/O)[C@@H]1CO: 12
- C[C@@H](S)[C@@H]1c2ncncc2C[C@@H](/C=N\O)[C@@H]1CO: 20